## Enthalpies of homolysis of C#Cc1csc(S)n1, computed (gas phase, 298.15 K, machine-learned potential, ±1.9 kJ/mol)

bond	radicals formed	enthalpy of homolysis (kJ/mol)
C-C	[C]#C + Sc1n[c]cs1	587
C-S	C#Cc1cs[c]n1 + sulfanyl radical ([SH])	364
C-H	[C]#Cc1csc(S)n1 + hydrogen atom ([H])	545
C-H	C#Cc1[c]sc(S)n1 + hydrogen atom ([H])	500
S-H	C#Cc1csc([S])n1 + hydrogen atom ([H])	334